# Reaction enthalpies from bond strengths, computed (gas phase, 298.15 K, bond dissociation enthalpies in kcal/mol, machine-learned potential, ±0.5 kcal/mol)

N#CCC(O)CC1CC1 + water, O → N#CCC(O)CC1CC1O + hydrogen, [H][H]: ΔH 18.9 kcal/mol
  broken: C-H in N#CCC(O)CC1CC1 109.0, O-H in water, O 118.6
  formed: C-O in N#CCC(O)CC1CC1O 104.6, H-H in hydrogen, [H][H] 104.1